## Computed conformers of CC(C)[C@H](C=O)/C=C/c1ccc([N+](=O)[O-])cc1 (gas phase, atoms numbered as in the SMILES, hydrogens last, from a machine-learned potential, ±0.4 kJ/mol)

{"conformer": "1", "shape": "C1-C2-C4-C5 69°; C2-C4-C5-O6 -117°; C2-C4-C7-C8 -105°; C7-C8-C9-C10 9°; C11-C12-N13-O14 1°", "delta_e_kj_per_mol": 0.00}
{"conformer": "2", "shape": "C1-C2-C4-C5 173°; C2-C4-C5-O6 -21°; C2-C4-C7-C8 -129°; C7-C8-C9-C10 -164°; C11-C12-N13-O14 -180°", "delta_e_kj_per_mol": 0.23}
{"conformer": "3", "shape": "C1-C2-C4-C5 72°; C2-C4-C5-O6 3°; C2-C4-C7-C8 -118°; C7-C8-C9-C10 -10°; C11-C12-N13-O14 -179°", "delta_e_kj_per_mol": 2.38}
{"conformer": "4", "shape": "C1-C2-C4-C5 -55°; C2-C4-C5-O6 132°; C2-C4-C7-C8 25°; C7-C8-C9-C10 164°; C11-C12-N13-O14 180°", "delta_e_kj_per_mol": 4.97}